# Reaction thermochemistry (calculated, gas phase, 298.15 K, machine-learned potential, ±0.6 kcal/mol)

| reaction | type | heat of reaction (kcal/mol) | Gibbs energy of reaction (kcal/mol) |
| --- | --- | --- | --- |
| Oc1ccc(O)c(O)c1 + nitric acid (O[N+](=O)[O-]) -> O=[N+]([O-])c1cc(O)cc(O)c1O + water (O) | nitration of the aromatic ring with nitric acid | -34.1 | -31.7 |
| Oc1ccc(O)c(O)c1 + chlorine (ClCl) -> Oc1cc(O)c(O)c(Cl)c1 + hydrogen chloride (Cl) | chlorination of the aromatic ring | -30.4 | -29.6 |
| Oc1ccc(O)c(O)c1 + chlorine (ClCl) -> Oc1ccc(O)c(Cl)c1O + hydrogen chloride (Cl) | chlorination of the aromatic ring | -30.5 | -29.5 |
| Oc1ccc(O)c(O)c1 + nitric acid (O[N+](=O)[O-]) -> O=[N+]([O-])c1c(O)ccc(O)c1O + water (O) | nitration of the aromatic ring with nitric acid | -35.3 | -32.5 |
| Oc1ccn(C(F)F)n1 + nitric acid (O[N+](=O)[O-]) -> O=[N+]([O-])c1cn(C(F)F)nc1O + water (O) | nitration of the aromatic ring with nitric acid | -27.4 | -25.6 |
| Oc1ccn(C(F)F)n1 + nitric acid (O[N+](=O)[O-]) -> O=[N+]([O-])c1cc(O)nn1C(F)F + water (O) | nitration of the aromatic ring with nitric acid | -19.6 | -18.1 |
| Oc1ccn(C(F)F)n1 + chlorine (ClCl) -> Oc1nn(C(F)F)cc1Cl + hydrogen chloride (Cl) | chlorination of the aromatic ring | -24.2 | -23.8 |
| Oc1ccn(C(F)F)n1 + chlorine (ClCl) -> Oc1ccn(C(F)(F)Cl)n1 + hydrogen chloride (Cl) | chlorination of a saturated carbon | -24.7 | -23.8 |
| Oc1ccn(C(F)F)n1 + chlorine (ClCl) -> Oc1cc(Cl)n(C(F)F)n1 + hydrogen chloride (Cl) | chlorination of the aromatic ring | -24.2 | -23.6 |
| Oc1ccnn1C(F)F + chlorine (ClCl) -> Oc1cc(Cl)nn1C(F)F + hydrogen chloride (Cl) | chlorination of the aromatic ring | -27.4 | -26.8 |
| Oc1ccnn1C(F)F + nitric acid (O[N+](=O)[O-]) -> O=[N+]([O-])c1cnn(C(F)F)c1O + water (O) | nitration of the aromatic ring with nitric acid | -32.7 | -30.6 |
| Oc1ccnn1C(F)F + chlorine (ClCl) -> Oc1c(Cl)cnn1C(F)F + hydrogen chloride (Cl) | chlorination of the aromatic ring | -26.3 | -25.8 |
| Oc1ccnn1C(F)F + nitric acid (O[N+](=O)[O-]) -> O=[N+]([O-])c1cc(O)n(C(F)F)n1 + water (O) | nitration of the aromatic ring with nitric acid | -25.3 | -23.9 |
| Oc1ccnn1C(F)F + chlorine (ClCl) -> Oc1ccnn1C(F)(F)Cl + hydrogen chloride (Cl) | chlorination of a saturated carbon | -23.8 | -22.6 |
| Oc1ccnnc1 + chlorine (ClCl) -> Oc1cnnc(Cl)c1 + hydrogen chloride (Cl) | chlorination of the aromatic ring | -28.9 | -28.4 |
| Oc1ccnnc1 + chlorine (ClCl) -> Oc1ccnnc1Cl + hydrogen chloride (Cl) | chlorination of the aromatic ring | -31.3 | -30.6 |
| Oc1ccnnc1 + nitric acid (O[N+](=O)[O-]) -> O=[N+]([O-])c1nnccc1O + water (O) | nitration of the aromatic ring with nitric acid | -29.4 | -27.7 |
| Oc1ccnnc1 + nitric acid (O[N+](=O)[O-]) -> O=[N+]([O-])c1cnncc1O + water (O) | nitration of the aromatic ring with nitric acid | -29.3 | -27.5 |
| Oc1ccnnn1 + nitric acid (O[N+](=O)[O-]) -> O=[N+]([O-])c1cnnnc1O + water (O) | nitration of the aromatic ring with nitric acid | -21.7 | -20.1 |
| Oc1ccnnn1 + chlorine (ClCl) -> Oc1cc(Cl)nnn1 + hydrogen chloride (Cl) | chlorination of the aromatic ring | -28.5 | -28.0 |
| Oc1ccnnn1 + chlorine (ClCl) -> Oc1nnncc1Cl + hydrogen chloride (Cl) | chlorination of the aromatic ring | -25.8 | -25.3 |
| Oc1ccnnn1 + nitric acid (O[N+](=O)[O-]) -> O=[N+]([O-])c1cc(O)nnn1 + water (O) | nitration of the aromatic ring with nitric acid | -22.8 | -21.5 |
| Oc1cnn[nH]1 + nitric acid (O[N+](=O)[O-]) -> O=[N+]([O-])c1nn[nH]c1O + water (O) | nitration of the aromatic ring with nitric acid | -30.9 | -28.8 |
| Oc1cnn[nH]1 + chlorine (ClCl) -> Oc1[nH]nnc1Cl + hydrogen chloride (Cl) | chlorination of the aromatic ring | -26.8 | -26.2 |
| Oc1cnncc1F + nitric acid (O[N+](=O)[O-]) -> O=[N+]([O-])c1nncc(F)c1O + water (O) | nitration of the aromatic ring with nitric acid | -26.4 | -24.6 |
| Oc1cnncc1F + nitric acid (O[N+](=O)[O-]) -> O=[N+]([O-])c1nncc(O)c1F + water (O) | nitration of the aromatic ring with nitric acid | -19.8 | -18.7 |
| Oc1cnncc1F + chlorine (ClCl) -> Oc1cnnc(Cl)c1F + hydrogen chloride (Cl) | chlorination of the aromatic ring | -27.1 | -26.6 |
| Oc1cnncc1F + chlorine (ClCl) -> Oc1c(F)cnnc1Cl + hydrogen chloride (Cl) | chlorination of the aromatic ring | -28.8 | -28.1 |
| Oc1cnncn1 + chlorine (ClCl) -> Oc1ncnnc1Cl + hydrogen chloride (Cl) | chlorination of the aromatic ring | -27.1 | -26.5 |
| Oc1cnncn1 + nitric acid (O[N+](=O)[O-]) -> O=[N+]([O-])c1nncc(O)n1 + water (O) | nitration of the aromatic ring with nitric acid | -21.2 | -20.0 |
| Oc1cnncn1 + nitric acid (O[N+](=O)[O-]) -> O=[N+]([O-])c1nncnc1O + water (O) | nitration of the aromatic ring with nitric acid | -23.1 | -21.5 |
| Oc1cnncn1 + chlorine (ClCl) -> Oc1cnnc(Cl)n1 + hydrogen chloride (Cl) | chlorination of the aromatic ring | -28.3 | -27.8 |
| Oc1cnnn1C(F)F + chlorine (ClCl) -> Oc1cnnn1C(F)(F)Cl + hydrogen chloride (Cl) | chlorination of a saturated carbon | -22.2 | -21.2 |
| Oc1cnnn1C(F)F + nitric acid (O[N+](=O)[O-]) -> O=[N+]([O-])c1nnn(C(F)F)c1O + water (O) | nitration of the aromatic ring with nitric acid | -29.2 | -27.2 |
| Oc1cnnn1C(F)F + chlorine (ClCl) -> Oc1c(Cl)nnn1C(F)F + hydrogen chloride (Cl) | chlorination of the aromatic ring | -26.3 | -25.8 |
| Oc1cnnnc1 + nitric acid (O[N+](=O)[O-]) -> O=[N+]([O-])c1nnncc1O + water (O) | nitration of the aromatic ring with nitric acid | -27.7 | -26.0 |
| Oc1cnnnc1 + chlorine (ClCl) -> Oc1cnnnc1Cl + hydrogen chloride (Cl) | chlorination of the aromatic ring | -30.8 | -30.1 |
| Oc1cnno1 + chlorine (ClCl) -> Oc1onnc1Cl + hydrogen chloride (Cl) | chlorination of the aromatic ring | -23.1 | -22.5 |
| Oc1cnns1 + chlorine (ClCl) -> Oc1snnc1Cl + hydrogen chloride (Cl) | chlorination of the aromatic ring | -27.9 | -27.3 |
| Oc1cnns1 + nitric acid (O[N+](=O)[O-]) -> O=[N+]([O-])c1nnsc1O + water (O) | nitration of the aromatic ring with nitric acid | -29.9 | -28.0 |